Conformers (computed, isolated molecules, atoms numbered as in the SMILES, hydrogens last, from a machine-learned potential, ±0.1 kcal/mol)

CP(C)[C@@H](/C=N/O)[P@@](C)c1ncnc([P@](C)CC#N)n1

conformer,shape,ΔE (kcal/mol)
1,C1-P2-C4-C5 -43°; P2-C4-C5-N6 -119°; C5-N6-O7-H29 169°; P2-C4-P8-C9 73°; C4-P8-C10-N11 138°; hydrogen bond O7-H···N19 2.06 Å,0.00
2,C1-P2-C4-C5 -149°; P2-C4-C5-N6 125°; C5-N6-O7-H29 -173°; P2-C4-P8-C9 168°; C4-P8-C10-N11 60°; hydrogen bond O7-H···N19 1.96 Å,0.97
3,C1-P2-C4-C5 -30°; P2-C4-C5-N6 -102°; C5-N6-O7-H29 178°; P2-C4-P8-C9 -46°; C4-P8-C10-N11 -142°,2.37
4,C1-P2-C4-C5 67°; P2-C4-C5-N6 -135°; C5-N6-O7-H29 -175°; P2-C4-P8-C9 -176°; C4-P8-C10-N11 99°,2.80
5,C1-P2-C4-C5 176°; P2-C4-C5-N6 -128°; C5-N6-O7-H29 -175°; P2-C4-P8-C9 173°; C4-P8-C10-N11 121°,3.74

CP(C)[C@@H](/C=N/O)[P@](C)c1ncnc([P@@](C)CC#N)n1

conformer,shape,ΔE (kcal/mol)
1,C1-P2-C4-C5 156°; P2-C4-C5-N6 120°; C5-N6-O7-H29 -180°; P2-C4-P8-C9 -69°; C4-P8-C10-N11 -50°; hydrogen bond O7-H···N19 1.97 Å,0.00
2,C1-P2-C4-C5 -91°; P2-C4-C5-N6 -129°; C5-N6-O7-H29 174°; P2-C4-P8-C9 -93°; C4-P8-C10-N11 130°; hydrogen bond O7-H···N19 1.98 Å,0.03
3,C1-P2-C4-C5 163°; P2-C4-C5-N6 -119°; C5-N6-O7-H29 -180°; P2-C4-P8-C9 -83°; C4-P8-C10-N11 158°,3.32
4,C1-P2-C4-C5 66°; P2-C4-C5-N6 -115°; C5-N6-O7-H29 172°; P2-C4-P8-C9 -77°; C4-P8-C10-N11 130°; hydrogen bond O7-H···N19 2.03 Å,4.05

CP(C)[C@@H](/C=N/O)[P@](C)c1ncnc([P@](C)CC#N)n1

conformer,shape,ΔE (kcal/mol)
1,C1-P2-C4-C5 68°; P2-C4-C5-N6 119°; C5-N6-O7-H29 -163°; P2-C4-P8-C9 -69°; C4-P8-C10-N11 153°,0.00
2,C1-P2-C4-C5 161°; P2-C4-C5-N6 17°; C5-N6-O7-H29 179°; P2-C4-P8-C9 -80°; C4-P8-C10-N11 146°,0.19
3,C1-P2-C4-C5 161°; P2-C4-C5-N6 18°; C5-N6-O7-H29 179°; P2-C4-P8-C9 -79°; C4-P8-C10-N11 141°,1.60
4,C1-P2-C4-C5 67°; P2-C4-C5-N6 -109°; C5-N6-O7-H29 179°; P2-C4-P8-C9 -178°; C4-P8-C10-N11 -11°,2.73
5,C1-P2-C4-C5 157°; P2-C4-C5-N6 112°; C5-N6-O7-H29 -179°; P2-C4-P8-C9 -67°; C4-P8-C10-N11 143°,3.19

COCO[C@@]1(C)[C@@H](F)CNC[C@@]1(F)[Si](C)(C)CB(O)OB(O)O

conformer,shape,ΔE (kcal/mol)
1,C1-O2-C3-O4 174°; O2-C3-O4-C5 92°; C3-O4-C5-C6 -39°; C11-C12-Si14-C15 -155°; C12-Si14-C17-B18 164°; O4 on C5 axial; C6 on C5 equatorial; F8 on C7 equatorial; F13 on C12 axial; Si14 on C12 equatorial,0.00
2,C1-O2-C3-O4 -68°; O2-C3-O4-C5 163°; C3-O4-C5-C6 -67°; C11-C12-Si14-C15 78°; C12-Si14-C17-B18 151°; O4 on C5 equatorial; C6 on C5 axial; F8 on C7 axial; F13 on C12 equatorial; Si14 on C12 axial; hydrogen bond O23-H···O19 1.95 Å,2.60
3,C1-O2-C3-O4 69°; O2-C3-O4-C5 -178°; C3-O4-C5-C6 -37°; C11-C12-Si14-C15 -35°; C12-Si14-C17-B18 -170°; O4 on C5 axial; C6 on C5 equatorial; F8 on C7 equatorial; F13 on C12 axial; Si14 on C12 equatorial,4.68
4,C1-O2-C3-O4 63°; O2-C3-O4-C5 85°; C3-O4-C5-C6 -55°; C11-C12-Si14-C15 81°; C12-Si14-C17-B18 -56°; O4 on C5 equatorial; C6 on C5 axial; F8 on C7 axial; F13 on C12 equatorial; Si14 on C12 axial,5.17
5,C1-O2-C3-O4 166°; O2-C3-O4-C5 -96°; C3-O4-C5-C6 -64°; C11-C12-Si14-C15 69°; C12-Si14-C17-B18 -47°; O4 on C5 axial; C6 on C5 equatorial; F8 on C7 equatorial; F13 on C12 axial; Si14 on C12 equatorial,7.29

COCO[C@@]1(C)[C@@H](F)CNC[C@]1(F)[Si](C)(C)CB(O)OB(O)O

conformer,shape,ΔE (kcal/mol)
1,C1-O2-C3-O4 172°; O2-C3-O4-C5 -97°; C3-O4-C5-C6 -66°; C11-C12-Si14-C15 155°; C12-Si14-C17-B18 147°; O4 on C5 axial; C6 on C5 equatorial; F8 on C7 equatorial; F13 on C12 equatorial; Si14 on C12 axial; hydrogen bond O22-H···N10 1.99 Å,0.00
2,C1-O2-C3-O4 180°; O2-C3-O4-C5 85°; C3-O4-C5-C6 -33°; C11-C12-Si14-C15 152°; C12-Si14-C17-B18 66°; O4 on C5 axial; C6 on C5 equatorial; F8 on C7 equatorial; F13 on C12 equatorial; Si14 on C12 axial; hydrogen bond O22-H···N10 1.98 Å,2.08
3,C1-O2-C3-O4 -179°; O2-C3-O4-C5 -88°; C3-O4-C5-C6 35°; C11-C12-Si14-C15 32°; C12-Si14-C17-B18 178°; O4 on C5 axial; C6 on C5 equatorial; F8 on C7 equatorial; F13 on C12 equatorial; Si14 on C12 axial,3.34
4,C1-O2-C3-O4 -178°; O2-C3-O4-C5 -89°; C3-O4-C5-C6 35°; C11-C12-Si14-C15 -86°; C12-Si14-C17-B18 170°; O4 on C5 axial; C6 on C5 equatorial; F8 on C7 equatorial; F13 on C12 equatorial; Si14 on C12 axial,3.35
5,C1-O2-C3-O4 67°; O2-C3-O4-C5 -166°; C3-O4-C5-C6 -55°; C11-C12-Si14-C15 43°; C12-Si14-C17-B18 -104°,9.36

N#C/C=C/C=C\[N+](=O)[O-]

conformer,shape,ΔE (kcal/mol)
1,C3-C4-C5-C6 180°; C5-C6-N7-O8 -1°,0.00
2,C3-C4-C5-C6 -39°; C5-C6-N7-O8 28°,5.08